Vibrations, computed (gas phase, harmonic)

CSc1cnnnc1/C=C\C1CCC1, C10H13N3S:

Frequencies (harmonic, cm-1): 19, 45, 70, 78, 113, 134, 161, 211, 228, 255, 271, 336, 389, 400, 420, 462, 555, 607, 612, 704, 733, 745, 752, 795, 803, 826, 878, 914, 932, 939, 958, 976, 978, 986, 999, 1009, 1038, 1066, 1106, 1146, 1167, 1204, 1234, 1244, 1247, 1256, 1266, 1277, 1280, 1314, 1351, 1360, 1412, 1458, 1479, 1483, 1491, 1492, 1515, 1522, 1561, 1680, 3050, 3051, 3059, 3071, 3099, 3115, 3127, 3130, 3140, 3145, 3155, 3166, 3212
Zero-point energy: 571 kJ/mol
Entropy at 298.15 K (vibrations below 60 cm^-1 counted as 60): 489.3 J/(mol K)
Rotational constants (GHz): 1.282, 0.321, 0.267

CSc1cnoc1Cl, C4H4ClNOS:

Frequencies (harmonic, cm-1): 38, 123, 151, 188, 222, 337, 361, 500, 534, 634, 680, 724, 893, 908, 931, 978, 998, 1076, 1168, 1228, 1337, 1357, 1474, 1479, 1490, 1598, 3054, 3151, 3154, 3252
Zero-point energy: 203 kJ/mol
Entropy at 298.15 K (vibrations below 60 cm^-1 counted as 60): 377.0 J/(mol K)
Rotational constants (GHz): 1.873, 1.340, 0.866

CSc1coc(CCCC2C[C@@H]3COCOC[C@H]3C2)n1, C15H23NO3S:

Frequencies (harmonic, cm-1): 15, 21, 24, 52, 57, 76, 88, 118, 130, 153, 169, 180, 222, 238, 269, 291, 302, 331, 355, 387, 406, 409, 427, 443, 466, 494, 530, 571, 623, 648, 669, 694, 730, 733, 765, 791, 794, 867, 880, 887, 935, 945, 950, 956, 973, 978, 981, 993, 1000, 1013, 1040, 1059, 1077, 1081, 1092, 1121, 1126, 1134, 1138, 1149, 1167, 1178, 1182, 1198, 1204, 1217, 1240, 1260, 1260, 1281, 1296, 1300, 1317, 1334, 1337, 1344, 1348, 1351, 1353, 1357, 1373, 1375, 1401, 1405, 1409, 1414, 1420, 1440, 1472, 1483, 1489, 1490, 1494, 1498, 1502, 1508, 1516, 1520, 1580, 1623, 2970, 2989, 3002, 3006, 3012, 3021, 3034, 3035, 3039, 3042, 3052, 3057, 3065, 3073, 3080, 3085, 3087, 3096, 3125, 3134, 3147, 3158, 3304
Zero-point energy: 973 kJ/mol
Entropy at 298.15 K (vibrations below 60 cm^-1 counted as 60): 605.1 J/(mol K)
Rotational constants (GHz): 0.506, 0.150, 0.127

CSc1coc(CCC[C@@H]2C[C@H]3COCOC[C@H]3C2)n1, C15H23NO3S:

Frequencies (harmonic, cm-1): 19, 29, 43, 45, 56, 74, 97, 124, 134, 152, 188, 207, 229, 236, 278, 311, 330, 341, 356, 378, 390, 401, 432, 468, 476, 510, 556, 580, 627, 652, 671, 718, 730, 742, 764, 778, 821, 835, 876, 897, 927, 948, 957, 967, 975, 979, 982, 991, 998, 1011, 1028, 1035, 1042, 1072, 1078, 1112, 1120, 1135, 1138, 1143, 1165, 1184, 1195, 1218, 1221, 1228, 1237, 1259, 1269, 1285, 1301, 1307, 1309, 1315, 1332, 1336, 1353, 1354, 1364, 1373, 1377, 1382, 1391, 1396, 1412, 1414, 1424, 1447, 1472, 1477, 1488, 1489, 1494, 1500, 1500, 1507, 1508, 1524, 1580, 1620, 2973, 2989, 3006, 3008, 3021, 3022, 3036, 3043, 3050, 3056, 3057, 3058, 3071, 3073, 3079, 3082, 3088, 3089, 3112, 3141, 3152, 3162, 3303
Zero-point energy: 974 kJ/mol
Entropy at 298.15 K (vibrations below 60 cm^-1 counted as 60): 596.7 J/(mol K)
Rotational constants (GHz): 0.349, 0.296, 0.192

CSc1coc(CCC[C@H]2C[C@H]3COCOC[C@H]3C2)n1, C15H23NO3S:

Frequencies (harmonic, cm-1): 19, 22, 35, 54, 65, 83, 103, 128, 158, 188, 204, 211, 229, 241, 274, 307, 322, 338, 359, 395, 403, 421, 446, 465, 482, 502, 540, 560, 622, 624, 640, 679, 710, 728, 747, 766, 826, 875, 883, 895, 932, 950, 954, 964, 968, 976, 981, 1002, 1003, 1021, 1028, 1053, 1064, 1071, 1093, 1114, 1124, 1130, 1141, 1148, 1162, 1190, 1202, 1206, 1220, 1228, 1248, 1261, 1270, 1286, 1295, 1300, 1305, 1327, 1334, 1346, 1352, 1357, 1359, 1370, 1377, 1390, 1393, 1406, 1411, 1412, 1420, 1446, 1475, 1482, 1488, 1490, 1493, 1495, 1498, 1502, 1507, 1521, 1569, 1613, 2959, 2981, 2991, 2995, 3001, 3006, 3034, 3039, 3043, 3045, 3054, 3057, 3060, 3081, 3086, 3090, 3091, 3108, 3110, 3130, 3141, 3154, 3309
Zero-point energy: 974 kJ/mol
Entropy at 298.15 K (vibrations below 60 cm^-1 counted as 60): 591.9 J/(mol K)
Rotational constants (GHz): 0.405, 0.228, 0.168

CSc1cocc1NCCl, C6H8ClNOS:

Frequencies (harmonic, cm-1): 42, 65, 89, 118, 157, 181, 221, 293, 338, 402, 471, 551, 594, 606, 649, 666, 707, 724, 742, 812, 887, 981, 996, 1004, 1067, 1097, 1184, 1194, 1237, 1271, 1303, 1338, 1354, 1383, 1474, 1494, 1497, 1528, 1571, 1660, 3051, 3109, 3149, 3150, 3188, 3285, 3294, 3562
Zero-point energy: 357 kJ/mol
Entropy at 298.15 K (vibrations below 60 cm^-1 counted as 60): 432.1 J/(mol K)
Rotational constants (GHz): 1.524, 0.599, 0.478